**Enthalpies of homolysis, calculated (isolated molecules, 298.15 K, some bonds left out, from a machine-learned potential, ±0.6 kcal/mol)**

**C[Si](C)(C)C1C=C1Oc1ccccc1**

bond: radicals formed | enthalpy of homolysis (kcal/mol)
- C-O: C[Si](C)(C)C1[C]=C1 + [O]c1ccccc1 (phenoxy radical) | 75.9
- C-H: C[Si](C)(C)[C]1C=C1Oc1ccccc1 + [H] (hydrogen atom) | 85.8
- C-Si: C[Si](C)C + [CH]1C=C1Oc1ccccc1 | 86.3
- C-Si: [CH3] (methyl radical) + C[Si](C)C1C=C1Oc1ccccc1 | 93.7
- C-H: [CH2][Si](C)(C)C1C=C1Oc1ccccc1 + [H] (hydrogen atom) | 101.5
- C-H: C[Si](C)(C)C1[C]=C1Oc1ccccc1 + [H] (hydrogen atom) | 110.1
- C-H: C[Si](C)(C)C1C=C1Oc1c[c]ccc1 + [H] (hydrogen atom) | 112.9
- C-H: C[Si](C)(C)C1C=C1Oc1cc[c]cc1 + [H] (hydrogen atom) | 113.6
- C-H: C[Si](C)(C)C1C=C1Oc1[c]cccc1 + [H] (hydrogen atom) | 113.6

**COC(=O)c1cc(N)cc(-c2ccccc2)c1**

- C-O: [CH3] (methyl radical) + Nc1cc(C([O])=O)cc(-c2ccccc2)c1 | 87.2
- N-H: COC(=O)c1cc([NH])cc(-c2ccccc2)c1 + [H] (hydrogen atom) | 92.0
- C-H: [CH2]OC(=O)c1cc(N)cc(-c2ccccc2)c1 + [H] (hydrogen atom) | 99.0
- C-O: C[O] (methoxy radical) + Nc1cc([C]=O)cc(-c2ccccc2)c1 | 100.4
- C-N: COC(=O)c1c[c]cc(-c2ccccc2)c1 + [NH2] (amino radical) | 104.6
- C-C: CO[C]=O + Nc1c[c]cc(-c2ccccc2)c1 | 107.9
- C-H: COC(=O)c1cc(N)cc(-c2c[c]ccc2)c1 + [H] (hydrogen atom) | 112.6
- C-H: COC(=O)c1cc(N)cc(-c2[c]cccc2)c1 + [H] (hydrogen atom) | 112.7
- C-H: COC(=O)c1cc(N)cc(-c2cc[c]cc2)c1 + [H] (hydrogen atom) | 112.9
- C-H: COC(=O)c1cc(N)[c]c(-c2ccccc2)c1 + [H] (hydrogen atom) | 113.2
- C-H: COC(=O)c1[c]c(-c2ccccc2)cc(N)c1 + [H] (hydrogen atom) | 114.5
- C-H: COC(=O)c1[c]c(N)cc(-c2ccccc2)c1 + [H] (hydrogen atom) | 114.7
- C-C: COC(=O)c1c[c]cc(N)c1 + [c]1ccccc1 (phenyl radical) | 118.2

**COC(=O)c1ccc(N(C)C)nc1**

- C-N: C[N]c1ccc(C(=O)OC)cn1 + [CH3] (methyl radical) | 75.7
- C-O: [CH3] (methyl radical) + CN(C)c1ccc(C([O])=O)cn1 | 87.4
- C-H: [CH2]N(C)c1ccc(C(=O)OC)cn1 + [H] (hydrogen atom) | 90.6
- C-N: COC(=O)c1cc[c]nc1 + C[N]C | 98.3
- C-H: [CH2]OC(=O)c1ccc(N(C)C)nc1 + [H] (hydrogen atom) | 99.1
- C-O: C[O] (methoxy radical) + CN(C)c1ccc([C]=O)cn1 | 99.8
- C-H: COC(=O)c1[c]nc(N(C)C)cc1 + [H] (hydrogen atom) | 107.5
- C-C: CO[C]=O + CN(C)c1cc[c]cn1 | 111.2
- C-H: COC(=O)c1c[c]c(N(C)C)nc1 + [H] (hydrogen atom) | 111.4
- C-H: COC(=O)c1[c]cc(N(C)C)nc1 + [H] (hydrogen atom) | 113.2

**CC(=O)Nc1nc(C(C)C)cs1**

- C-C: C[CH]c1csc(NC(C)=O)n1 + [CH3] (methyl radical) | 77.4
- C-N: C[C]=O (acetyl radical) + CC(C)c1csc([NH])n1 | 80.3
- C-H: C[C](C)c1csc(NC(C)=O)n1 + [H] (hydrogen atom) | 86.0
- C-C: [CH3] (methyl radical) + CC(C)c1csc(N[C]=O)n1 | 90.4
- N-H: CC(=O)[N]c1nc(C(C)C)cs1 + [H] (hydrogen atom) | 94.1
- C-H: [CH2]C(=O)Nc1nc(C(C)C)cs1 + [H] (hydrogen atom) | 97.7
- C-H: [CH2]C(C)c1csc(NC(C)=O)n1 + [H] (hydrogen atom) | 102.0
- C-C: CC(=O)Nc1n[c]cs1 + C[CH]C (isopropyl radical) | 105.1
- C-N: CC([NH])=O + CC(C)c1cs[c]n1 | 112.1
- C-H: CC(=O)Nc1nc(C(C)C)[c]s1 + [H] (hydrogen atom) | 118.4

**CC(=O)COCOC(C)=O**

- C-O: [CH2]C(C)=O + CC(=O)OC[O] | 77.9
- C-C: C[C]=O (acetyl radical) + [CH2]OCOC(C)=O | 80.5
- C-C: [CH3] (methyl radical) + CC(=O)OCOC[C]=O | 84.8
- C-H: CC(=O)[CH]OCOC(C)=O + [H] (hydrogen atom) | 87.2
- C-O: CC(=O)C[O] + [CH2]OC(C)=O | 88.5
- C-O: [CH2]OCC(C)=O + CC([O])=O | 90.2
- C-C: CC(=O)COCO[C]=O + [CH3] (methyl radical) | 94.2
- C-O: CC(=O)COC[O] + C[C]=O (acetyl radical) | 96.5
- C-H: [CH2]C(=O)COCOC(C)=O + [H] (hydrogen atom) | 97.2
- C-H: [CH2]C(=O)OCOCC(C)=O + [H] (hydrogen atom) | 98.5
- C-H: CC(=O)CO[CH]OC(C)=O + [H] (hydrogen atom) | 99.0

**COc1cc2ccc(C(=O)O)cc2o1**

- C-O: [CH3] (methyl radical) + [O]c1cc2ccc(C(=O)O)cc2o1 | 48.2
- C-H: [CH2]Oc1cc2ccc(C(=O)O)cc2o1 + [H] (hydrogen atom) | 99.8
- C-C: COc1cc2cc[c]cc2o1 + O=[C]O | 108.4
- O-H: COc1cc2ccc(C([O])=O)cc2o1 + [H] (hydrogen atom) | 109.1
- C-O: COc1cc2ccc([C]=O)cc2o1 + [OH] (hydroxyl radical) | 109.3
- C-O: C[O] (methoxy radical) + O=C(O)c1ccc2c[c]oc2c1 | 111.3
- C-H: COc1cc2[c]cc(C(=O)O)cc2o1 + [H] (hydrogen atom) | 113.8
- C-H: COc1cc2c[c]c(C(=O)O)cc2o1 + [H] (hydrogen atom) | 114.2
- C-H: COc1cc2ccc(C(=O)O)[c]c2o1 + [H] (hydrogen atom) | 116.3
- C-H: COc1[c]c2ccc(C(=O)O)cc2o1 + [H] (hydrogen atom) | 121.2

**C#Cc1ccc2cccc(C=O)c2c1**

- C-H: C#Cc1ccc2cccc([C]=O)c2c1 + [H] (hydrogen atom) | 90.3
- C-C: C#Cc1ccc2ccc[c]c2c1 + [CH]=O (formyl radical) | 98.1
- C-H: C#Cc1ccc2[c]ccc(C=O)c2c1 + [H] (hydrogen atom) | 113.1
- C-H: C#Cc1c[c]c2cccc(C=O)c2c1 + [H] (hydrogen atom) | 113.3
- C-H: C#Cc1ccc2cc[c]c(C=O)c2c1 + [H] (hydrogen atom) | 113.3
- C-H: C#Cc1ccc2c[c]cc(C=O)c2c1 + [H] (hydrogen atom) | 113.4
- C-H: C#Cc1[c]c2c(C=O)cccc2cc1 + [H] (hydrogen atom) | 113.5
- C-H: C#Cc1[c]cc2cccc(C=O)c2c1 + [H] (hydrogen atom) | 114.1
- C-H: [C]#Cc1ccc2cccc(C=O)c2c1 + [H] (hydrogen atom) | 131.0
- C-C: [C]#C + O=Cc1cccc2cc[c]cc12 | 139.4

**CC(=O)Nc1ccc(C2CC2)o1**

- C-N: C[C]=O (acetyl radical) + [NH]c1ccc(C2CC2)o1 | 70.2
- N-H: CC(=O)[N]c1ccc(C2CC2)o1 + [H] (hydrogen atom) | 83.6
- C-C: [CH3] (methyl radical) + O=[C]Nc1ccc(C2CC2)o1 | 89.2
- C-H: CC(=O)Nc1ccc([C]2CC2)o1 + [H] (hydrogen atom) | 94.5
- C-H: [CH2]C(=O)Nc1ccc(C2CC2)o1 + [H] (hydrogen atom) | 97.5
- C-H: CC(=O)Nc1ccc(C2[CH]C2)o1 + [H] (hydrogen atom) | 109.3
- C-N: CC([NH])=O + [c]1ccc(C2CC2)o1 | 116.9
- C-H: CC(=O)Nc1c[c]c(C2CC2)o1 + [H] (hydrogen atom) | 119.6
- C-H: CC(=O)Nc1[c]cc(C2CC2)o1 + [H] (hydrogen atom) | 121.5
- C-C: CC(=O)Nc1cc[c]o1 + [CH]1CC1 | 122.2